**Computed geometry and vibrations (gas phase, Å, at the energy minimum)**

**N#Cc1ccc(/C=C/[C@H]2C[C@H]2CN)cc1, C13H14N2**

Frequencies (harmonic, cm-1): 14, 37, 58, 72, 130, 135, 147, 205, 253, 259, 279, 304, 328, 406, 432, 441, 491, 501, 545, 554, 576, 657, 729, 737, 768, 828, 836, 846, 850, 862, 870, 900, 963, 970, 977, 988, 992, 1021, 1037, 1062, 1084, 1130, 1133, 1172, 1182, 1197, 1208, 1226, 1228, 1251, 1288, 1312, 1318, 1332, 1347, 1382, 1418, 1446, 1455, 1502, 1523, 1547, 1603, 1655, 1657, 1696, 2277, 2982, 3068, 3140, 3144, 3154, 3166, 3175, 3184, 3194, 3209, 3210, 3234, 3499, 3589
Zero-point energy: 631 kJ/mol
Entropy at 298.15 K (vibrations below 60 cm^-1 counted as 60): 500.0 J/(mol K)
Rotational constants (GHz): 1.637, 0.216, 0.207

29
N#Cc1ccc(/C=C/[C@H]2C[C@H]2CN)cc1
C 0.143 -0.262 1.078
C 1.211 1.015 3.072
H 2.189 -0.942 2.768
C -1.460 -1.206 -3.770
H 1.225 -0.836 4.310
H -0.747 -0.006 3.026
C -0.186 -1.263 -3.197
N -1.758 -1.659 -6.305
C 0.207 0.020 2.518
C 1.404 -0.444 3.320
H 0.840 1.607 3.898
H 2.951 2.184 2.720
C -1.627 -1.457 -5.172
C -0.026 -1.022 -1.844
H 0.965 -1.086 -1.417
N 1.398 2.865 1.522
H 0.666 -1.500 -3.816
H 2.003 3.395 0.909
H 1.089 -0.324 0.552
C -1.124 -0.715 -1.029
C 2.125 1.763 2.144
H -3.252 -0.443 -1.005
C -2.566 -0.912 -2.974
C -2.392 -0.673 -1.620
H -3.551 -0.873 -3.417
H 2.569 1.063 1.426
C -1.002 -0.437 0.403
H 0.643 2.501 0.954
H -1.939 -0.355 0.945

**NC(=O)[C@H]1C[C@H]1/C=C/C1CC1, C9H13NO**

Frequencies (harmonic, cm-1): 38, 47, 76, 108, 139, 198, 243, 269, 311, 336, 394, 427, 483, 546, 571, 630, 743, 780, 791, 822, 824, 844, 864, 883, 924, 942, 1000, 1007, 1031, 1049, 1077, 1080, 1085, 1118, 1125, 1131, 1138, 1190, 1204, 1229, 1234, 1287, 1294, 1330, 1404, 1423, 1452, 1472, 1492, 1515, 1628, 1717, 1758, 3123, 3143, 3148, 3149, 3154, 3159, 3175, 3188, 3232, 3245, 3248, 3605, 3744
Zero-point energy: 538 kJ/mol
Entropy at 298.15 K (vibrations below 60 cm^-1 counted as 60): 442.5 J/(mol K)
Rotational constants (GHz): 1.824, 0.602, 0.520

24
NC(=O)[C@H]1C[C@H]1/C=C/C1CC1
C 0.386 -1.649 -0.274
H 1.072 -2.203 0.353
C -2.169 -1.193 -0.306
H 2.992 2.073 0.030
N -3.099 -1.291 0.686
H -1.212 -3.010 0.454
C -0.206 -2.396 -1.428
H 1.914 3.558 1.683
C 1.652 0.389 0.304
H 0.028 0.369 -1.032
H 0.137 -3.400 -1.623
H -2.916 -1.835 1.507
H 2.283 -0.214 0.951
H -3.798 -0.572 0.733
C 1.962 1.836 0.262
O -2.265 -0.371 -1.199
H -0.487 -1.806 -2.288
H 1.295 3.687 -0.760
C 0.666 -0.206 -0.373
C 0.944 2.839 -0.192
C -1.053 -2.172 -0.210
C 1.315 2.764 1.264
H -0.032 2.477 -0.474
H 0.592 2.325 1.934